# Calculated reaction enthalpies from bond strengths (isolated molecules, 298.15 K, bond dissociation enthalpies in kJ/mol, from a machine-learned potential, ±2 kJ/mol)

O=C(Cc1ccccc1)CC1CC1 + F (hydrogen fluoride) → Fc1ccccc1 (fluorobenzene) + CC(=O)CC1CC1 ((2-oxopropyl)cyclopropane): ΔH 46.0 kJ/mol
  broken: C-C in O=C(Cc1ccccc1)CC1CC1 408.3, F-H in F (hydrogen fluoride) 570.3
  formed: C-F in Fc1ccccc1 (fluorobenzene) 529.5, C-H in CC(=O)CC1CC1 ((2-oxopropyl)cyclopropane) 403.1

O=C(Cc1cccs1)C(F)F + BrBr (bromine) → FC(F)Br + O=C(Br)Cc1cccs1: ΔH -47.0 kJ/mol
  broken: C-C in O=C(Cc1cccs1)C(F)F 342.4, Br-Br in BrBr (bromine) 192.5
  formed: C-Br in FC(F)Br 292.7, C-Br in O=C(Br)Cc1cccs1 289.2

O=C(Cc1cccs1)c1ccccc1 + CCl (chloromethane) → C (methane) + O=C(Cc1cc(Cl)cs1)c1ccccc1: ΔH -14.7 kJ/mol
  broken: H-C in O=C(Cc1cccs1)c1ccccc1 482.8, C-Cl in CCl (chloromethane) 349.7
  formed: H-C in C (methane) 438.0, C-Cl in O=C(Cc1cc(Cl)cs1)c1ccccc1 409.2